# Bond lengths and angles (computed, isolated molecules, atoms numbered as in the SMILES, hydrogens last)

## C[Si](C)(C)c1ccns1

{"bond": "C1-Si2", "length_angstrom": 1.864}
{"bond": "Si2-C3", "length_angstrom": 1.864}
{"bond": "Si2-C4", "length_angstrom": 1.864}
{"bond": "Si2-C5", "length_angstrom": 1.872}
{"bond": "C5:C6", "length_angstrom": 1.380}
{"bond": "C6:C7", "length_angstrom": 1.416}
{"bond": "C7:N8", "length_angstrom": 1.320}
{"bond": "N8:S9", "length_angstrom": 1.644}
{"bond": "S9:C5", "length_angstrom": 1.705}

{"angle": "C1-Si2-C3", "value_degrees": 110.9}
{"angle": "C1-Si2-C4", "value_degrees": 111.0}
{"angle": "C1-Si2-C5", "value_degrees": 107.4}
{"angle": "C3-Si2-C4", "value_degrees": 110.1}
{"angle": "C3-Si2-C5", "value_degrees": 108.8}
{"angle": "C4-Si2-C5", "value_degrees": 108.7}
{"angle": "Si2-C5-C6", "value_degrees": 128.6}
{"angle": "Si2-C5-S9", "value_degrees": 124.7}
{"angle": "C6-C5-S9", "value_degrees": 106.7}
{"angle": "C5-C6-C7", "value_degrees": 111.5}
{"angle": "C6-C7-N8", "value_degrees": 116.4}
{"angle": "C7-N8-S9", "value_degrees": 108.3}
{"angle": "N8-S9-C5", "value_degrees": 97.1}

## C[Si](C)(C)c1ccoc1NC(=O)[C@@H]1NCC[C@@H]2COCC[C@@H]21

{"bond": "C1-Si2", "length_angstrom": 1.868}
{"bond": "Si2-C3", "length_angstrom": 1.862}
{"bond": "Si2-C4", "length_angstrom": 1.873}
{"bond": "Si2-C5", "length_angstrom": 1.866}
{"bond": "C5:C6", "length_angstrom": 1.449}
{"bond": "C6:C7", "length_angstrom": 1.350}
{"bond": "C7:O8", "length_angstrom": 1.366}
{"bond": "O8:C9", "length_angstrom": 1.361}
{"bond": "C9-N10", "length_angstrom": 1.389}
{"bond": "N10-C11", "length_angstrom": 1.366}
{"bond": "C11=O12", "length_angstrom": 1.215}
{"bond": "C11-C13", "length_angstrom": 1.519}
{"bond": "C13-N14", "length_angstrom": 1.460}
{"bond": "N14-C15", "length_angstrom": 1.465}
{"bond": "C15-C16", "length_angstrom": 1.517}
{"bond": "C16-C17", "length_angstrom": 1.526}
{"bond": "C17-C18", "length_angstrom": 1.522}
{"bond": "C18-O19", "length_angstrom": 1.414}
{"bond": "O19-C20", "length_angstrom": 1.417}
{"bond": "C20-C21", "length_angstrom": 1.519}
{"bond": "C21-C22", "length_angstrom": 1.530}
{"bond": "C9:C5", "length_angstrom": 1.361}
{"bond": "C22-C13", "length_angstrom": 1.537}
{"bond": "C22-C17", "length_angstrom": 1.534}

{"angle": "C1-Si2-C3", "value_degrees": 111.5}
{"angle": "C1-Si2-C4", "value_degrees": 108.4}
{"angle": "C1-Si2-C5", "value_degrees": 111.3}
{"angle": "C3-Si2-C4", "value_degrees": 108.9}
{"angle": "C3-Si2-C5", "value_degrees": 111.2}
{"angle": "C4-Si2-C5", "value_degrees": 105.4}
{"angle": "Si2-C5-C6", "value_degrees": 125.0}
{"angle": "Si2-C5-C9", "value_degrees": 131.6}
{"angle": "C6-C5-C9", "value_degrees": 103.3}
{"angle": "C5-C6-C7", "value_degrees": 107.8}
{"angle": "C6-C7-O8", "value_degrees": 110.2}
{"angle": "C7-O8-C9", "value_degrees": 105.9}
{"angle": "O8-C9-N10", "value_degrees": 113.1}
{"angle": "O8-C9-C5", "value_degrees": 112.8}

## C[Si](C)(C)c1ccoc1NC(=O)[C@@H]1NCC[C@H]2COCC[C@H]21

{"bond": "C1-Si2", "length_angstrom": 1.872}
{"bond": "Si2-C3", "length_angstrom": 1.869}
{"bond": "Si2-C4", "length_angstrom": 1.862}
{"bond": "Si2-C5", "length_angstrom": 1.865}
{"bond": "C5:C6", "length_angstrom": 1.448}
{"bond": "C6:C7", "length_angstrom": 1.351}
{"bond": "C7:O8", "length_angstrom": 1.365}
{"bond": "O8:C9", "length_angstrom": 1.361}
{"bond": "C9-N10", "length_angstrom": 1.389}
{"bond": "N10-C11", "length_angstrom": 1.366}
{"bond": "C11=O12", "length_angstrom": 1.215}
{"bond": "C11-C13", "length_angstrom": 1.522}
{"bond": "C13-N14", "length_angstrom": 1.460}
{"bond": "N14-C15", "length_angstrom": 1.462}
{"bond": "C15-C16", "length_angstrom": 1.516}
{"bond": "C16-C17", "length_angstrom": 1.526}
{"bond": "C17-C18", "length_angstrom": 1.520}
{"bond": "C18-O19", "length_angstrom": 1.423}
{"bond": "O19-C20", "length_angstrom": 1.423}
{"bond": "C20-C21", "length_angstrom": 1.515}
{"bond": "C21-C22", "length_angstrom": 1.543}
{"bond": "C9:C5", "length_angstrom": 1.360}
{"bond": "C22-C13", "length_angstrom": 1.540}
{"bond": "C22-C17", "length_angstrom": 1.539}

{"angle": "C1-Si2-C3", "value_degrees": 108.7}
{"angle": "C1-Si2-C4", "value_degrees": 109.2}
{"angle": "C1-Si2-C5", "value_degrees": 105.9}
{"angle": "C3-Si2-C4", "value_degrees": 111.1}
{"angle": "C3-Si2-C5", "value_degrees": 110.8}
{"angle": "C4-Si2-C5", "value_degrees": 111.0}
{"angle": "Si2-C5-C6", "value_degrees": 125.8}
{"angle": "Si2-C5-C9", "value_degrees": 130.7}
{"angle": "C6-C5-C9", "value_degrees": 103.5}
{"angle": "C5-C6-C7", "value_degrees": 107.7}
{"angle": "C6-C7-O8", "value_degrees": 110.2}
{"angle": "C7-O8-C9", "value_degrees": 105.9}
{"angle": "O8-C9-N10", "value_degrees": 113.6}
{"angle": "O8-C9-C5", "value_degrees": 112.7}

## C[Si](C)(C)c1ccsc1C#CN(N)c1cnccn1

{"bond": "C1-Si2", "length_angstrom": 1.865}
{"bond": "Si2-C3", "length_angstrom": 1.867}
{"bond": "Si2-C4", "length_angstrom": 1.868}
{"bond": "Si2-C5", "length_angstrom": 1.875}
{"bond": "C5:C6", "length_angstrom": 1.426}
{"bond": "C6:C7", "length_angstrom": 1.369}
{"bond": "C7:S8", "length_angstrom": 1.704}
{"bond": "S8:C9", "length_angstrom": 1.728}
{"bond": "C9-C10", "length_angstrom": 1.415}
{"bond": "C10#C11", "length_angstrom": 1.211}
{"bond": "C11-N12", "length_angstrom": 1.341}
{"bond": "N12-N13", "length_angstrom": 1.411}
{"bond": "N12-C14", "length_angstrom": 1.390}
{"bond": "C14:C15", "length_angstrom": 1.411}
{"bond": "C15:N16", "length_angstrom": 1.321}
{"bond": "N16:C17", "length_angstrom": 1.343}
{"bond": "C17:C18", "length_angstrom": 1.380}
{"bond": "C18:N19", "length_angstrom": 1.340}
{"bond": "C9:C5", "length_angstrom": 1.384}
{"bond": "N19:C14", "length_angstrom": 1.325}

{"angle": "C1-Si2-C3", "value_degrees": 110.1}
{"angle": "C1-Si2-C4", "value_degrees": 110.1}
{"angle": "C1-Si2-C5", "value_degrees": 109.4}
{"angle": "C3-Si2-C4", "value_degrees": 109.9}
{"angle": "C3-Si2-C5", "value_degrees": 109.8}
{"angle": "C4-Si2-C5", "value_degrees": 107.5}
{"angle": "Si2-C5-C6", "value_degrees": 125.5}
{"angle": "Si2-C5-C9", "value_degrees": 123.9}
{"angle": "C6-C5-C9", "value_degrees": 110.6}
{"angle": "C5-C6-C7", "value_degrees": 113.7}
{"angle": "C6-C7-S8", "value_degrees": 111.8}
{"angle": "C7-S8-C9", "value_degrees": 91.8}
{"angle": "S8-C9-C10", "value_degrees": 120.3}
{"angle": "S8-C9-C5", "value_degrees": 112.2}

## C[Si](C)(C)c1cn[nH]c1Oc1ccccc1

{"bond": "C1-Si2", "length_angstrom": 1.868}
{"bond": "Si2-C3", "length_angstrom": 1.867}
{"bond": "Si2-C4", "length_angstrom": 1.866}
{"bond": "Si2-C5", "length_angstrom": 1.860}
{"bond": "C5:C6", "length_angstrom": 1.423}
{"bond": "C6:N7", "length_angstrom": 1.327}
{"bond": "N7:N8", "length_angstrom": 1.349}
{"bond": "N8:C9", "length_angstrom": 1.348}
{"bond": "C9-O10", "length_angstrom": 1.357}
{"bond": "O10-C11", "length_angstrom": 1.384}
{"bond": "C11:C12", "length_angstrom": 1.389}
{"bond": "C12:C13", "length_angstrom": 1.388}
{"bond": "C13:C14", "length_angstrom": 1.392}
{"bond": "C14:C15", "length_angstrom": 1.389}
{"bond": "C15:C16", "length_angstrom": 1.392}
{"bond": "C9:C5", "length_angstrom": 1.381}
{"bond": "C16:C11", "length_angstrom": 1.388}

{"angle": "C1-Si2-C3", "value_degrees": 109.3}
{"angle": "C1-Si2-C4", "value_degrees": 109.6}
{"angle": "C1-Si2-C5", "value_degrees": 110.8}
{"angle": "C3-Si2-C4", "value_degrees": 110.6}
{"angle": "C3-Si2-C5", "value_degrees": 107.2}
{"angle": "C4-Si2-C5", "value_degrees": 109.3}
{"angle": "Si2-C5-C6", "value_degrees": 128.5}
{"angle": "Si2-C5-C9", "value_degrees": 130.0}
{"angle": "C6-C5-C9", "value_degrees": 101.5}
{"angle": "C5-C6-N7", "value_degrees": 113.8}
{"angle": "C6-N7-N8", "value_degrees": 103.7}
{"angle": "N7-N8-C9", "value_degrees": 112.2}
{"angle": "N8-C9-O10", "value_degrees": 119.1}
{"angle": "N8-C9-C5", "value_degrees": 108.9}